Computed geometry and vibrations (gas phase, Å, at the energy minimum)

COc1cc(NCO)c([N+](=O)[O-])cc1C(=O)OCC(C)=O, C12H14N2O7

35
COc1cc(NCO)c([N+](=O)[O-])cc1C(=O)OCC(C)=O
C 0.2214 -0.8047 -4.4026
H 0.0388 -2.7036 -5.3193
O -0.3988 -2.0916 0.8758
O 1.2607 3.7609 -0.2280
C -0.9424 -2.7023 2.0356
C 0.1625 -1.6661 -5.6329
N 0.7371 3.3544 0.7960
H -2.6740 1.6437 4.2617
H 1.0591 1.6507 -1.1032
N -0.4111 2.0884 3.1934
C 0.6502 1.1706 -0.2300
H 1.8411 -1.9199 -3.5356
H -0.1829 3.0681 3.1525
H 2.2884 -0.3197 -4.1635
H 1.0904 -1.6031 -6.2014
C -0.4219 -0.0005 2.0298
H -0.6163 2.2385 5.2128
C -0.7523 1.4792 4.4432
O 0.4838 4.0929 1.7569
O -2.0572 0.9408 4.4793
O -0.6853 -0.0956 -4.0427
O 1.4180 -0.2701 -2.3539
C -0.1618 -0.7756 0.9100
H -0.8908 -0.4421 2.8919
C 0.6169 -0.9545 -1.4976
H -0.0950 0.6368 4.6574
H -0.6798 -1.3721 -6.2505
O 0.1778 -2.0432 -1.7619
C 1.5259 -0.8802 -3.6239
H -1.0378 -3.7534 1.7888
C 0.3991 1.9511 0.8922
H -1.9227 -2.2891 2.2737
C -0.1475 1.3775 2.0631
H -0.2754 -2.5828 2.8901
C 0.3820 -0.1836 -0.2573

Vibrational wavenumbers, cm⁻¹: 12, 26, 39, 49, 52, 77, 94, 98, 117, 121, 132, 157, 181, 208, 233, 250, 277, 284, 311, 316, 325, 344, 370, 384, 400, 427, 462, 470, 510, 570, 592, 612, 640, 676, 695, 711, 718, 736, 774, 797, 799, 841, 848, 879, 906, 966, 974, 1006, 1030, 1060, 1071, 1101, 1105, 1136, 1149, 1179, 1211, 1214, 1250, 1267, 1289, 1299, 1307, 1315, 1348, 1377, 1388, 1390, 1409, 1436, 1460, 1464, 1475, 1476, 1486, 1505, 1509, 1514, 1530, 1562, 1579, 1622, 1673, 1786, 1802, 3031, 3043, 3054, 3065, 3105, 3106, 3114, 3122, 3167, 3169, 3253, 3254, 3590, 3831
Zero-point energy: 167.5 kcal/mol
Entropy at 298.15 K (vibrations below 60 cm^-1 counted as 60): 630.8 J/(mol K)
Rotational constants (GHz): 0.479, 0.179, 0.138

COC(=O)CC(=O)NCCF, C6H10FNO3

21
COC(=O)CC(=O)NCCF
H -1.0281 -0.0049 0.3595
O 0.8766 -0.4149 -2.8818
C 0.3148 -0.4251 -1.6709
O -0.8609 -0.6437 -1.4922
H 0.2988 -0.2880 3.4667
C -0.8793 1.0266 2.2384
H 2.1687 0.4039 -1.0093
H -0.3046 1.9244 2.4629
N -0.4047 0.4747 0.9901
C 1.3456 -0.1756 -0.6023
C -0.0218 -0.7109 -3.9611
H 1.7581 -1.1496 -0.3278
H -1.0383 0.5234 4.3239
O 1.7527 0.9967 1.4176
H -0.4547 -1.6982 -3.8280
C 0.9079 0.4942 0.6932
F -1.5422 -1.0444 3.1704
H 0.5841 -0.6728 -4.8579
H -0.8170 0.0277 -3.9998
C -0.7288 0.0608 3.3873
H -1.9270 1.2961 2.1211

Vibrational wavenumbers, cm⁻¹: 18, 32, 59, 78, 124, 148, 168, 194, 248, 271, 363, 382, 401, 510, 525, 612, 677, 704, 754, 840, 910, 932, 962, 974, 1041, 1094, 1140, 1153, 1185, 1204, 1222, 1250, 1272, 1301, 1326, 1383, 1406, 1428, 1446, 1467, 1482, 1498, 1507, 1517, 1589, 1734, 1781, 3060, 3067, 3071, 3073, 3125, 3137, 3146, 3156, 3189, 3580
Zero-point energy: 105.7 kcal/mol
Entropy at 298.15 K (vibrations below 60 cm^-1 counted as 60): 460.3 J/(mol K)
Rotational constants (GHz): 2.199, 0.502, 0.438

OC[C@H]1NCC[C@]1(/C=N/c1ccc(Cl)[nH]1)C(F)(F)F, C11H13ClF3N3O

32
OC[C@H]1NCC[C@]1(/C=N/c1ccc(Cl)[nH]1)C(F)(F)F
H 3.7824 -1.7033 -0.2721
O -0.7753 1.2677 -1.6872
C -1.1018 -1.6041 1.5486
C 2.2438 -0.1848 -0.5471
H -0.1143 -2.0494 1.6170
C -2.0245 0.1008 0.0901
N 1.1523 -0.6209 0.1916
C 3.4266 1.1213 -1.9051
F -1.2089 2.0636 2.1736
C -1.9061 -2.1785 0.3575
F -2.5061 0.5197 2.9246
H -1.0688 -1.1414 -1.1523
H 0.6080 1.3316 0.6253
C 3.4680 -0.7830 -0.7311
C 4.2319 0.0599 -1.5840
H -2.9249 -2.4113 0.6654
C -1.8942 1.3258 -0.8029
H -1.6223 -1.7588 2.4913
N 2.2295 0.9976 -1.2616
N -1.9641 -1.1335 -0.6711
H 5.2409 -0.0867 -1.9238
H -2.8143 1.4271 -1.3783
F -0.4173 0.5192 3.4485
C -0.9677 -0.1021 1.2377
H -1.0356 0.7673 -2.4628
H -3.0068 0.1550 0.5690
Cl 3.7096 2.4397 -2.9519
H 1.3870 1.5045 -1.4891
H -1.4600 -3.0805 -0.0521
C -1.2755 0.7493 2.4501
H -1.7696 2.2224 -0.2011
C 0.3779 0.2661 0.6835

Vibrational wavenumbers, cm⁻¹: 33, 39, 57, 64, 78, 118, 132, 151, 178, 188, 213, 240, 268, 278, 297, 309, 325, 335, 356, 395, 446, 473, 508, 536, 572, 578, 596, 629, 659, 677, 690, 728, 746, 780, 786, 846, 856, 881, 929, 942, 958, 968, 982, 1011, 1020, 1030, 1048, 1069, 1100, 1127, 1153, 1164, 1171, 1208, 1215, 1248, 1261, 1270, 1282, 1292, 1324, 1345, 1358, 1362, 1381, 1402, 1408, 1420, 1425, 1460, 1487, 1490, 1495, 1508, 1515, 1610, 1667, 3038, 3064, 3067, 3070, 3091, 3128, 3134, 3153, 3261, 3275, 3473, 3588, 3845
Zero-point energy: 153.4 kcal/mol
Entropy at 298.15 K (vibrations below 60 cm^-1 counted as 60): 565.6 J/(mol K)
Rotational constants (GHz): 0.603, 0.186, 0.185

OC[C@H]1NCC[C@]1(/C=N\c1ccc(Cl)[nH]1)C(F)(F)F, C11H13ClF3N3O

32
OC[C@H]1NCC[C@]1(/C=N\c1ccc(Cl)[nH]1)C(F)(F)F
H -3.0291 -1.0696 -2.8481
C -0.1249 1.7084 0.4109
Cl 1.6184 0.1224 -3.9696
H 1.5380 0.1276 2.2951
C 1.3846 1.7572 0.1698
H -0.1169 -2.4269 0.0807
F -1.9353 1.4558 2.7206
F -0.7524 -0.1445 3.5478
C -1.4736 -0.4639 0.8143
H 1.6398 2.1941 -0.7941
N 0.0019 -0.3027 -1.9006
C -0.7264 0.8880 2.6911
C 1.0718 -0.2214 1.3640
O 0.8361 -2.3887 0.1914
H -1.2975 -0.5355 -4.8959
C 0.1122 -0.2418 -3.2485
H 0.7832 -0.2343 -1.2329
C -1.0994 -0.5238 -3.8398
C 1.1355 -1.7453 1.4088
N -1.8499 -0.8522 -0.3461
H 2.1604 -2.0288 1.6499
H 0.5007 -2.0992 2.2252
C -0.3403 0.4456 1.2862
H -0.6655 1.6064 -0.5247
F 0.1365 1.7840 3.1894
H 2.7509 0.1870 0.2335
C -1.9889 -0.8039 -2.7805
N 1.7514 0.3396 0.2006
H -0.4889 2.6030 0.9092
H -2.1133 -0.8167 1.6195
H 1.8782 2.3297 0.9612
C -1.2973 -0.6495 -1.5888

Vibrational wavenumbers, cm⁻¹: 44, 55, 77, 90, 99, 135, 140, 166, 175, 213, 228, 239, 265, 295, 311, 327, 359, 368, 404, 433, 461, 485, 542, 572, 580, 598, 614, 624, 657, 671, 718, 729, 764, 766, 827, 849, 867, 890, 899, 938, 952, 955, 975, 980, 1001, 1048, 1063, 1088, 1110, 1124, 1149, 1158, 1183, 1207, 1212, 1236, 1245, 1265, 1300, 1306, 1321, 1338, 1353, 1372, 1402, 1416, 1420, 1434, 1445, 1447, 1488, 1505, 1508, 1510, 1530, 1610, 1657, 2981, 3012, 3036, 3088, 3100, 3106, 3114, 3154, 3165, 3259, 3276, 3539, 3824
Zero-point energy: 153.6 kcal/mol
Entropy at 298.15 K (vibrations below 60 cm^-1 counted as 60): 548.2 J/(mol K)
Rotational constants (GHz): 0.635, 0.228, 0.215

OC[C@H]1NCC[C@@]1(/C=N/c1ccc(Cl)[nH]1)C(F)(F)F, C11H13ClF3N3O

32
OC[C@H]1NCC[C@@]1(/C=N/c1ccc(Cl)[nH]1)C(F)(F)F
F 0.5957 1.8619 -3.1119
H 3.9936 0.2690 -0.3228
O 4.0305 0.2271 -1.2866
C 2.7833 0.7174 -1.7208
C 1.6846 0.1275 -0.8392
H -0.6737 2.2124 0.2078
C -0.7077 -0.2935 -0.4703
C -3.1611 -2.0725 2.8815
C 1.4002 1.7922 0.7984
F -1.4144 1.2795 -2.6227
C 0.2902 2.0177 -0.2530
H 2.7549 1.8113 -1.6798
Cl -4.0247 -2.0820 4.3508
C -0.1294 0.9181 -2.5073
H -1.8542 -3.0169 0.0255
H 1.7006 -0.9560 -0.9635
C -2.1881 -2.5074 0.9124
C -3.0178 -3.0491 1.9280
H -2.3956 -0.1054 2.9994
F 0.0247 -0.2117 -3.2170
C 0.2517 0.7106 -1.0547
N -2.4557 -0.9737 2.4996
H 0.5374 2.8500 -0.9082
H 1.5426 -0.2066 1.1564
H 2.1702 2.5567 0.7085
H -3.4512 -4.0319 1.9672
H 2.6566 0.4158 -2.7577
H 1.0106 1.8254 1.8123
N -1.0797 -0.2068 0.7459
C -1.8609 -1.2190 1.2866
N 1.9910 0.4648 0.5485
H -1.0043 -1.1250 -1.1134

Vibrational wavenumbers, cm⁻¹: 18, 38, 51, 70, 84, 94, 115, 131, 170, 192, 212, 224, 237, 274, 296, 318, 337, 353, 388, 407, 468, 483, 511, 536, 548, 554, 596, 619, 645, 669, 713, 731, 760, 775, 817, 836, 849, 868, 889, 940, 957, 966, 995, 1006, 1015, 1056, 1060, 1095, 1101, 1128, 1146, 1156, 1163, 1206, 1219, 1234, 1261, 1262, 1284, 1298, 1309, 1328, 1345, 1355, 1376, 1393, 1400, 1445, 1450, 1469, 1471, 1481, 1492, 1513, 1525, 1592, 1680, 3014, 3067, 3067, 3077, 3091, 3123, 3124, 3149, 3253, 3274, 3544, 3674, 3740
Zero-point energy: 153.3 kcal/mol
Entropy at 298.15 K (vibrations below 60 cm^-1 counted as 60): 570.0 J/(mol K)
Rotational constants (GHz): 0.661, 0.154, 0.141

C=C/C=C/[C@H]1C[C@H]1CN, C8H13N

22
C=C/C=C/[C@H]1C[C@H]1CN
H -2.4223 -1.5004 -2.0262
C 0.6619 -1.6933 -1.6885
C 0.7289 -0.3106 -1.0773
C -1.8005 -0.9288 -1.3355
H -0.0427 -0.8611 0.9008
C -0.4450 -0.7234 -1.9477
C 1.5490 1.9855 3.2284
H 1.3498 -1.9265 -2.4864
C 0.9807 1.0063 2.5137
H -1.7009 -1.5346 -0.4270
H 0.3558 0.2747 3.0147
N -2.4394 0.3654 -1.1129
H 0.4560 -2.5095 -1.0099
H -0.4659 -0.2538 -2.9215
H 1.4221 0.3794 -1.5388
H -1.8914 0.9044 -0.4535
H 1.3985 2.0644 4.2943
H 1.7694 1.5761 0.5716
C 0.5723 -0.1381 0.3738
H -3.3585 0.2466 -0.7082
C 1.1445 0.8491 1.0806
H 2.1778 2.7281 2.7554

Vibrational wavenumbers, cm⁻¹: 44, 99, 120, 146, 185, 216, 282, 303, 350, 400, 460, 487, 568, 666, 771, 842, 852, 863, 890, 915, 950, 964, 969, 979, 1026, 1032, 1061, 1082, 1134, 1153, 1174, 1206, 1219, 1240, 1276, 1312, 1317, 1330, 1377, 1402, 1454, 1464, 1502, 1523, 1652, 1657, 1702, 2986, 3066, 3139, 3140, 3142, 3148, 3154, 3164, 3174, 3233, 3244, 3495, 3585
Zero-point energy: 121.9 kcal/mol
Entropy at 298.15 K (vibrations below 60 cm^-1 counted as 60): 409.0 J/(mol K)
Rotational constants (GHz): 2.880, 0.779, 0.658